A relaxed molecule, calculated positions (Å). Atoms in the order of the SMILES, hydrogens last

## COC[C@H]1O[C@H]1Cc1ccccc1

Bonds of each atom but hydrogen, with their lengths:
C1: O2 1.409, H14 1.087, H15 1.095, H16 1.092
O2: C1 1.409, C3 1.410
C3: O2 1.410, C4 1.498, H17 1.095, H18 1.096
C4: C3 1.498, O5 1.430, C6 1.464, H19 1.085
O5: C4 1.430, C6 1.434
C6: C4 1.464, O5 1.434, C7 1.505, H20 1.086
C7: C6 1.505, C8 1.508, H21 1.091, H22 1.089
C8: C7 1.508, C9 1.391, C13 1.396
C9: C8 1.391, C10 1.392, H23 1.083
C10: C9 1.392, C11 1.389, H24 1.081
C11: C10 1.389, C12 1.392, H25 1.080
C12: C11 1.392, C13 1.390, H26 1.081
C13: C8 1.396, C12 1.390, H27 1.083

atom	x (Å)	y (Å)	z (Å)
C1	-2.430	1.845	2.004
O2	-1.966	0.621	1.482
C3	-2.539	0.343	0.224
C4	-2.127	-1.041	-0.175
O5	-2.329	-1.366	-1.553
C6	-0.988	-1.338	-1.046
C7	-0.056	-0.309	-1.628
C8	1.255	-0.271	-0.884
C9	2.437	-0.664	-1.504
C10	3.647	-0.638	-0.816
C11	3.684	-0.219	0.508
C12	2.505	0.171	1.138
C13	1.298	0.143	0.449
H14	-1.927	2.004	2.954
H15	-2.197	2.676	1.330
H16	-3.510	1.818	2.166
H17	-2.221	1.077	-0.524
H18	-3.632	0.388	0.285
H19	-2.443	-1.815	0.517
H20	-0.551	-2.327	-0.943
H21	0.123	-0.568	-2.673
H22	-0.531	0.671	-1.622
H23	2.414	-0.990	-2.537
H24	4.556	-0.945	-1.314
H25	4.621	-0.194	1.044
H26	2.526	0.496	2.169
H27	0.383	0.437	0.949